Geometry, computed (isolated molecules, Å, at the energy minimum)

CC(=O)c1nc(F)cs1, C5H4FNOS:

13
C5H4FNOS
C 0.1679 -1.7449 -1.8917
H 0.3268 2.2540 1.0273
F -0.9734 -0.0456 -3.0906
C -0.1338 1.5468 1.7151
C 0.1902 -0.3731 0.0825
C 0.3888 0.1677 1.4510
H 0.2593 -2.4959 -2.6552
H 0.0811 1.8175 2.7434
N -0.4083 0.2682 -0.8924
H -1.2057 1.5771 1.5261
S 0.7651 -1.9440 -0.3072
O 0.9536 -0.5151 2.2793
C -0.4117 -0.5128 -1.9876

Rotational constants (GHz): 2.623, 1.070, 0.763

CC(=O)c1nc(N)cs1, C5H6N2OS:

15
C5H6N2OS
H -1.7099 0.0584 -2.4457
H 0.6904 -2.5736 0.5610
H -1.5399 1.6833 -2.7899
C -0.4137 1.0022 -1.2515
H 0.6594 -2.7622 2.3386
O 1.4738 -0.3865 2.6175
H -0.7668 -2.1698 1.4385
C 0.4535 0.2076 0.6016
C 0.3205 -2.1640 1.4995
S 0.9733 1.8367 0.6984
C 0.8120 -0.7565 1.6694
N -0.2578 -0.0941 -0.4576
N -1.0880 0.8500 -2.4545
C 0.1864 2.1476 -0.7833
H 0.2068 3.1209 -1.2419

Rotational constants (GHz): 2.596, 1.098, 0.776

CC(=O)c1nc(O)cs1, C5H5NO2S:

14
C5H5NO2S
H 0.3027 -1.0424 2.3186
C -0.4378 1.7030 -0.7386
C -0.0127 -1.8167 1.6209
H -1.0945 -1.7360 1.5263
H 0.2664 -2.7984 1.9889
S 1.0724 0.0569 -1.8977
N -0.4016 0.6508 0.1142
H 0.4042 2.2888 -2.6850
C 0.2978 1.5754 -1.8879
C 0.3649 -0.2953 -0.3790
H -1.5784 2.6214 0.4227
O 1.3511 -2.4065 -0.2589
O -1.1687 2.7917 -0.4305
C 0.6342 -1.5927 0.2860

Rotational constants (GHz): 2.620, 1.095, 0.776

CC(=O)c1nc(S)cs1, C5H5NOS2:

14
C5H5NOS2
H 1.6408 2.1180 2.1670
C 1.4229 1.3490 1.4335
C -0.5433 0.3145 0.1991
H 1.9533 1.5443 0.5030
H -2.6487 -1.5692 -1.7936
S -2.2204 0.1893 -0.1431
N 0.2287 -0.5178 -0.4535
O -0.8490 2.0539 1.7246
H 1.4662 -2.2755 -1.8061
C -0.5232 -1.3074 -1.2748
C -0.0542 1.3173 1.1795
H 1.7571 0.3752 1.7876
C -1.8733 -1.0686 -1.2398
S 0.2431 -2.5232 -2.2834

Rotational constants (GHz): 2.315, 0.776, 0.583